Conformers of COc1c(/C=C/c2ccnnc2)cc(P(C)C)c2ccccc12, calculated (isolated molecules, atoms numbered as in the SMILES, hydrogens last, machine-learned potential, ±0.004 eV):

| conformer | shape | ΔE (eV) |
| --- | --- | --- |
| 1 | C1-O2-C3-C4 -89°; C3-C4-C5-C6 164°; C5-C6-C7-C8 -8°; C13-C14-P15-C16 -2° | 0.000 |
| 2 | C1-O2-C3-C4 -88°; C3-C4-C5-C6 160°; C5-C6-C7-C8 -17°; C13-C14-P15-C16 -3° | 0.004 |
| 3 | C1-O2-C3-C4 -89°; C3-C4-C5-C6 165°; C5-C6-C7-C8 -9°; C13-C14-P15-C16 104° | 0.004 |
| 4 | C1-O2-C3-C4 90°; C3-C4-C5-C6 -169°; C5-C6-C7-C8 177°; C13-C14-P15-C16 102° | 0.008 |
| 5 | C1-O2-C3-C4 -90°; C3-C4-C5-C6 166°; C5-C6-C7-C8 178°; C13-C14-P15-C16 -69° | 0.049 |